**Geometry and vibrations, calculated (isolated molecules, Å, at the energy minimum)**

C=C(CO/C=C\c1ccc([N+](=O)[O-])cc1)[C@H]1CO1, C13H13NO4

Vibrational wavenumbers, cm⁻¹: 8, 22, 34, 52, 60, 75, 101, 118, 193, 203, 232, 255, 279, 313, 322, 395, 419, 420, 444, 519, 528, 558, 610, 638, 658, 703, 730, 753, 772, 777, 785, 815, 849, 871, 880, 883, 918, 937, 953, 968, 986, 993, 1001, 1034, 1043, 1067, 1109, 1117, 1129, 1136, 1162, 1180, 1205, 1226, 1258, 1280, 1290, 1312, 1338, 1348, 1384, 1388, 1435, 1438, 1456, 1462, 1504, 1525, 1535, 1577, 1644, 1646, 1700, 1704, 3044, 3110, 3113, 3139, 3150, 3164, 3187, 3193, 3213, 3229, 3234, 3246, 3248
Zero-point energy: 6.567 eV
Entropy at 298.15 K (vibrations below 60 cm^-1 counted as 60): 551.7 J/(mol K)
Rotational constants (GHz): 0.867, 0.163, 0.151

31
C=C(CO/C=C\c1ccc([N+](=O)[O-])cc1)[C@H]1CO1
C -2.448 1.328 3.270
C -1.272 1.206 2.655
C -0.806 2.190 1.624
O -0.473 1.545 0.389
C -1.536 1.015 -0.264
C -1.431 0.175 -1.303
C -0.228 -0.372 -1.921
C -0.386 -1.361 -2.903
C 0.703 -1.934 -3.537
C 1.973 -1.507 -3.180
N 3.135 -2.103 -3.842
O 2.928 -2.957 -4.693
O 4.245 -1.713 -3.505
C 2.174 -0.529 -2.218
C 1.074 0.037 -1.593
C -0.336 0.091 2.951
C 0.372 0.019 4.235
O -0.739 -0.832 3.954
H -3.111 2.151 3.041
H -2.756 0.607 4.013
H -1.567 2.953 1.451
H 0.118 2.677 1.933
H -2.509 1.316 0.104
H -2.373 -0.147 -1.724
H -1.383 -1.685 -3.169
H 0.587 -2.695 -4.293
H 3.179 -0.222 -1.974
H 1.221 0.805 -0.852
H 0.138 -0.364 2.088
H 1.330 -0.482 4.292
H 0.178 0.787 4.973

C=C(CO/C=C/c1ccc([N+](=O)[O-])cc1)[S@](C)=O, C12H13NO4S

Vibrational wavenumbers, cm⁻¹: 19, 32, 35, 56, 64, 70, 106, 165, 170, 172, 222, 227, 252, 257, 306, 314, 346, 370, 400, 418, 442, 470, 506, 514, 532, 558, 641, 680, 700, 702, 732, 745, 766, 844, 850, 855, 885, 892, 923, 951, 968, 970, 976, 990, 995, 998, 1032, 1044, 1096, 1124, 1135, 1182, 1200, 1205, 1264, 1315, 1327, 1333, 1342, 1363, 1380, 1384, 1408, 1433, 1447, 1454, 1475, 1512, 1537, 1577, 1645, 1647, 1681, 1696, 3045, 3046, 3108, 3148, 3153, 3157, 3173, 3186, 3194, 3211, 3233, 3235, 3244
Zero-point energy: 6.413 eV
Entropy at 298.15 K (vibrations below 60 cm^-1 counted as 60): 570.7 J/(mol K)
Rotational constants (GHz): 0.913, 0.146, 0.131

31
C=C(CO/C=C/c1ccc([N+](=O)[O-])cc1)[S@](C)=O
C -1.388 2.849 -1.469
C -2.102 1.938 -0.812
C -2.160 1.809 0.689
O -0.958 2.231 1.310
C 0.096 1.378 1.231
C 0.118 0.177 0.640
C 1.295 -0.689 0.587
C 1.240 -1.817 -0.242
C 2.320 -2.680 -0.359
C 3.467 -2.406 0.367
N 4.614 -3.307 0.254
O 4.503 -4.280 -0.479
O 5.618 -3.035 0.899
C 3.558 -1.304 1.207
C 2.470 -0.456 1.316
S -2.955 0.701 -1.777
C -4.619 1.084 -1.214
O -2.617 -0.616 -1.177
H -0.810 3.589 -0.933
H -1.359 2.856 -2.550
H -2.395 0.778 0.964
H -2.931 2.462 1.092
H 0.954 1.813 1.722
H -0.757 -0.201 0.126
H 0.335 -2.012 -0.802
H 2.284 -3.549 -0.996
H 4.466 -1.133 1.764
H 2.538 0.390 1.986
H -4.676 0.934 -0.138
H -5.285 0.387 -1.717
H -4.864 2.109 -1.487

C=C(CO/C=C\c1ccccc1)[N+](=O)[O-], C11H11NO3

Vibrational wavenumbers, cm⁻¹: 16, 33, 48, 57, 90, 128, 183, 225, 288, 317, 357, 376, 407, 411, 439, 528, 535, 575, 626, 641, 690, 706, 752, 756, 798, 817, 833, 859, 881, 932, 935, 939, 977, 991, 995, 1007, 1017, 1052, 1075, 1107, 1144, 1174, 1206, 1215, 1225, 1261, 1320, 1338, 1364, 1383, 1400, 1423, 1447, 1482, 1495, 1532, 1589, 1622, 1650, 1705, 1718, 3052, 3125, 3152, 3173, 3176, 3184, 3186, 3194, 3207, 3234, 3282
Zero-point energy: 5.521 eV
Entropy at 298.15 K (vibrations below 60 cm^-1 counted as 60): 488.3 J/(mol K)
Rotational constants (GHz): 1.543, 0.252, 0.240

26
C=C(CO/C=C\c1ccccc1)[N+](=O)[O-]
C -1.788 -0.655 -1.556
C -0.983 -0.820 -2.596
C 0.515 -0.688 -2.608
O 0.981 -0.312 -1.329
C 0.921 1.028 -1.082
C 0.825 1.554 0.144
C 0.678 0.877 1.433
C 0.363 1.661 2.551
C 0.182 1.089 3.802
C 0.319 -0.286 3.965
C 0.642 -1.075 2.867
C 0.823 -0.506 1.612
N -1.561 -1.179 -3.897
O -0.758 -1.316 -4.815
O -2.767 -1.322 -3.996
H -1.373 -0.396 -0.594
H -2.853 -0.779 -1.672
H 0.976 -1.642 -2.851
H 0.825 0.034 -3.366
H 0.985 1.660 -1.961
H 0.830 2.636 0.172
H 0.255 2.731 2.429
H -0.065 1.715 4.648
H 0.180 -0.735 4.938
H 0.761 -2.143 2.987
H 1.086 -1.129 0.773

C=C(CO/C=C/c1ccccc1)c1cccs1, C15H14OS

Vibrational wavenumbers, cm⁻¹: 20, 20, 26, 67, 89, 102, 142, 168, 194, 218, 257, 322, 362, 406, 409, 426, 456, 507, 520, 557, 573, 627, 631, 684, 694, 704, 709, 724, 760, 763, 829, 847, 853, 871, 884, 915, 917, 924, 958, 980, 985, 1001, 1006, 1018, 1028, 1051, 1067, 1091, 1100, 1112, 1172, 1193, 1202, 1262, 1263, 1265, 1310, 1335, 1349, 1359, 1366, 1379, 1409, 1457, 1482, 1483, 1516, 1534, 1565, 1624, 1652, 1679, 1691, 3011, 3068, 3152, 3171, 3178, 3188, 3191, 3196, 3205, 3208, 3217, 3230, 3243, 3255
Zero-point energy: 6.735 eV
Entropy at 298.15 K (vibrations below 60 cm^-1 counted as 60): 526.0 J/(mol K)
Rotational constants (GHz): 1.301, 0.142, 0.132

31
C=C(CO/C=C/c1ccccc1)c1cccs1
C -0.537 0.395 4.130
C -0.687 0.883 2.892
C 0.025 0.231 1.745
O -0.942 -0.311 0.854
C -0.458 -0.865 -0.281
C 0.826 -0.988 -0.644
C 1.254 -1.601 -1.908
C 2.552 -2.111 -2.008
C 2.999 -2.712 -3.177
C 2.155 -2.815 -4.276
C 0.865 -2.299 -4.196
C 0.421 -1.692 -3.029
C -1.487 2.066 2.580
C -1.692 2.638 1.349
C -2.512 3.797 1.401
C -2.921 4.086 2.670
S -2.314 2.958 3.805
H -1.008 0.855 4.988
H 0.066 -0.483 4.306
H 0.674 -0.567 2.113
H 0.639 0.960 1.207
H -1.270 -1.231 -0.894
H 1.616 -0.663 0.018
H 3.212 -2.040 -1.153
H 4.007 -3.102 -3.228
H 2.500 -3.280 -5.188
H 0.206 -2.357 -5.051
H -0.572 -1.266 -2.999
H -1.284 2.231 0.437
H -2.787 4.383 0.538
H -3.545 4.899 3.000

C=C(CO/C=C/c1ccco1)C1CC1, C12H14O2

Vibrational wavenumbers, cm⁻¹: 27, 37, 54, 77, 101, 111, 170, 180, 227, 286, 292, 360, 406, 454, 474, 548, 604, 647, 682, 711, 736, 757, 792, 810, 821, 829, 845, 872, 899, 928, 932, 949, 951, 959, 985, 1009, 1030, 1047, 1056, 1083, 1102, 1123, 1141, 1183, 1200, 1204, 1222, 1256, 1261, 1281, 1295, 1315, 1354, 1392, 1426, 1437, 1461, 1473, 1508, 1516, 1540, 1610, 1705, 1709, 3001, 3062, 3143, 3151, 3154, 3171, 3216, 3218, 3232, 3241, 3246, 3258, 3269, 3294
Zero-point energy: 6.330 eV
Entropy at 298.15 K (vibrations below 60 cm^-1 counted as 60): 488.1 J/(mol K)
Rotational constants (GHz): 2.267, 0.227, 0.222

28
C=C(CO/C=C/c1ccco1)C1CC1
C -0.040 3.504 0.809
C -0.620 2.386 0.371
C 0.116 1.082 0.405
O 0.107 0.536 -0.910
C 0.658 -0.688 -1.051
C 1.242 -1.432 -0.099
C 1.789 -2.742 -0.368
C 2.424 -3.644 0.430
C 2.730 -4.773 -0.395
C 2.260 -4.473 -1.628
O 1.682 -3.238 -1.634
C -2.014 2.307 -0.130
C -3.049 3.321 0.244
C -3.116 1.939 0.835
H -0.565 4.448 0.811
H 0.977 3.497 1.177
H 1.146 1.219 0.743
H -0.388 0.380 1.079
H 0.579 -1.036 -2.070
H 1.332 -1.087 0.920
H 2.643 -3.515 1.476
H 3.230 -5.680 -0.107
H 2.252 -4.998 -2.565
H -2.105 1.867 -1.114
H -2.760 4.124 0.904
H -3.779 3.589 -0.504
H -3.889 1.269 0.494
H -2.842 1.838 1.875

C=C(CO/C=C\c1ccco1)C1CC1, C12H14O2

Vibrational wavenumbers, cm⁻¹: 24, 33, 50, 69, 99, 110, 183, 213, 253, 291, 305, 372, 399, 491, 496, 608, 611, 657, 687, 727, 737, 741, 760, 793, 802, 822, 838, 879, 901, 917, 922, 930, 940, 951, 983, 996, 1030, 1054, 1061, 1084, 1112, 1122, 1126, 1130, 1170, 1200, 1219, 1225, 1246, 1268, 1281, 1313, 1385, 1407, 1426, 1448, 1462, 1472, 1501, 1515, 1537, 1617, 1699, 1704, 3032, 3103, 3142, 3147, 3149, 3155, 3166, 3219, 3235, 3238, 3248, 3260, 3286, 3292
Zero-point energy: 6.328 eV
Entropy at 298.15 K (vibrations below 60 cm^-1 counted as 60): 483.1 J/(mol K)
Rotational constants (GHz): 1.299, 0.404, 0.355

28
C=C(CO/C=C\c1ccco1)C1CC1
C 0.458 3.215 0.958
C 0.509 1.912 1.240
C 1.784 1.142 1.036
O 1.603 0.033 0.155
C 1.405 0.383 -1.139
C 0.848 -0.456 -2.022
C 0.341 -1.768 -1.711
C 0.278 -2.534 -0.582
C -0.378 -3.747 -0.953
C -0.665 -3.633 -2.273
O -0.236 -2.439 -2.755
C -0.636 1.121 1.756
C -1.577 0.455 0.781
C -2.051 1.600 1.629
H -0.434 3.800 1.134
H 1.319 3.730 0.552
H 2.571 1.797 0.654
H 2.119 0.699 1.973
H 1.742 1.371 -1.427
H 0.767 -0.128 -3.047
H 0.662 -2.253 0.381
H -0.604 -4.589 -0.324
H -1.145 -4.281 -2.983
H -0.407 0.534 2.637
H -1.402 0.645 -0.267
H -1.922 -0.540 1.015
H -2.724 1.386 2.445
H -2.224 2.545 1.136